# Reaction energies (computed, isolated molecules, 298.15 K, machine-learned potential, ±0.6 kcal/mol)

| reaction | type | ΔH (kcal/mol) |
| --- | --- | --- |
| C#Cc1ccc(C=O)s1 + water (O) → C#Cc1ccc(C(O)O)s1 | hydration of the carbonyl group | -2.9 |
| C#Cc1ccc(C=O)s1 + chlorine (ClCl) → C#Cc1sc(C=O)cc1Cl + hydrogen chloride (Cl) | chlorination of the aromatic ring | -26.8 |
| C#Cc1ccc(C=O)s1 + hydrogen ([H][H]) → C=Cc1ccc(C=O)s1 | hydrogenation of the C#C bond to C=C | -42.9 |
| C#Cc1ccc(C=O)s1 + methylamine (CN) → C#Cc1ccc(C=NC)s1 + water (O) | imine formation with methylamine | -5.9 |
| C#Cc1ccc(C=O)s1 + hydrogen cyanide (C#N) → C#Cc1ccc(C(O)C#N)s1 | addition of hydrogen cyanide to the carbonyl group | -7.8 |
| C#Cc1ccc(C=O)s1 + nitric acid (O[N+](=O)[O-]) → C#Cc1sc(C=O)cc1[N+](=O)[O-] + water (O) | nitration of the aromatic ring with nitric acid | -24.5 |
| C#Cc1ccc(C=O)s1 + hydrogen peroxide (OO) → C#Cc1ccc(C(=O)O)s1 + water (O) | oxidation of the C(=O)-H group with hydrogen peroxide | -86.4 |
| C#Cc1ccc(C=O)s1 + nitric acid (O[N+](=O)[O-]) → C#Cc1cc([N+](=O)[O-])c(C=O)s1 + water (O) | nitration of the aromatic ring with nitric acid | -24.1 |